Molecules in contact, calculated (gas phase, best geometry found, against the relaxed molecules far apart, ±0.4 kJ/mol)

pair: binding energy (kJ/mol) | closest contact
ClCCCCCl with fluorobenzene, Fc1ccccc1: 18 | H···H 2.75 Å
C[C@@H](N)CN with pyridine, c1ccncc1: 19 | H···N 2.22 Å
hydrogen bromide, Br with acetonitrile, CC#N: 21 | H···N 2.06 Å
[SiH3]c1ccc[nH]1 with benzene, c1ccccc1: 27 | H···C 2.61 Å
O=CC/C=C/[SiH3] with hydrogen fluoride, F: 35 | O···H 1.70 Å
C=C[SiH2]OC with 2-pyridone, O=c1cccc[nH]1: 39 | O···H 1.87 Å
O[C@@H]([SiH3])Cl with methanol, CO: 40 | H···O 1.83 Å
hydroxide, [OH-] with chlorobenzene, Clc1ccccc1: 76 | O···H 1.71 Å